Computed acidities (gas phase, 298.15 K, ±0.5 kcal/mol):

CSCC(N)CN(C)C:

| ion formed | atom | deprotonation enthalpy (kcal/mol) |
| --- | --- | --- |
| CSCC([NH-])CN(C)C | N | 387.6 |

ON=Cc1cccs1:

| ion formed | atom | deprotonation enthalpy (kcal/mol) |
| --- | --- | --- |
| [O-]N=Cc1cccs1 | O | 348.4 |